## Computed reaction thermochemistry (gas phase, 298.15 K, ±0.5 to 1.1 kcal/mol)

{"reaction": "COc1ccc(Cc2ccccc2)cn1 + nitric acid, O[N+](=O)[O-] -> COc1ccc(Cc2ccc([N+](=O)[O-])cc2)cn1 + water, O", "type": "nitration of the aromatic ring with nitric acid", "delta_h_kcal_per_mol": -30.9}
{"reaction": "CCC(N)CCO -> CCC(N)CC=O + hydrogen, [H][H]", "type": "loss of hydrogen from the alcohol", "delta_h_kcal_per_mol": 18.2}
{"reaction": "C#Cc1cccnc1[N+](=O)[O-] + chlorine, ClCl -> C#Cc1c(Cl)ccnc1[N+](=O)[O-] + hydrogen chloride, Cl", "type": "chlorination of the aromatic ring", "delta_h_kcal_per_mol": -27.3}
{"reaction": "CCCC(=O)OCC(C)(C)C + methane, C -> CC(=O)OCC(C)(C)C + propane, CCC", "type": "exchange of groups with methane", "delta_h_kcal_per_mol": 2.9}
{"reaction": "COCOC(=S)COC(F)(F)F + chlorine, ClCl -> FC(F)(F)OCC(=S)OCOCCl + hydrogen chloride, Cl", "type": "chlorination of a saturated carbon", "delta_h_kcal_per_mol": -30.1}
{"reaction": "CCOC(=S)CC(N)=O + methane, C -> CCC(N)=O + CCOC=S", "type": "exchange of groups with methane", "delta_h_kcal_per_mol": 7.9}
{"reaction": "CNC1CCC(C(=O)O)(S(=O)(=O)Nc2cncnc2)CC1 + methanol, CO -> CNC1CCC(C(=O)OC)(S(=O)(=O)Nc2cncnc2)CC1 + water, O", "type": "esterification with methanol", "delta_h_kcal_per_mol": -6.0}
{"reaction": "N#CCN=CC=CCO + water, O -> N#CCN=CCC(O)CO", "type": "addition of water to the C=C bond", "delta_h_kcal_per_mol": -11.6}